A distorted molecule: calculated positions (Å) and forces (eV/Å, ±0.009); atoms in the order of the SMILES, hydrogens last

O=[N+]([O-])/C=C/CBr:

Energy above the relaxed shape: 0.15 eV

Positions:
O1 -2.82 0.09 -1.22
N2 -2.06 0.03 -0.25
O3 -2.46 -0.07 0.90
C4 -0.65 -0.03 -0.54
C5 0.22 -0.08 0.43
C6 1.66 -0.10 0.20
Br7 2.51 1.46 0.84
H8 -0.42 0.03 -1.59
H9 -0.08 -0.15 1.48
H10 2.17 -0.95 0.65
H11 1.97 -0.11 -0.87

Forces:
O1 0.57 0.24 -0.03
N2 -1.42 -0.74 -0.18
O3 0.56 0.23 0.06
C4 -0.58 0.44 -0.62
C5 0.79 -0.31 1.28
C6 0.93 -0.77 -1.90
Br7 0.39 0.96 0.68
H8 -0.12 0.00 -0.01
H9 -0.31 0.17 -0.23
H10 -0.14 -0.05 0.33
H11 -0.67 -0.15 0.65